# Cup cut from table salt, Na27Cl27, computed

Root-mean-square spreads of the atoms along three axes (Å): as cut 5.1 × 3.6 × 2.4, relaxed 4.2 × 2.7 × 2.3

Energy released: 14.6 eV, ±2%

---

# Dog cut from lithium fluoride, Li26F26

Root-mean-square spreads of the atoms along three axes (Å): as cut 4.7 × 2.4 × 1.4, relaxed 3.1 × 2.3 × 1.4

Energy released: 17.7 eV, ±2%

---

# Dumbbell cut from silicon carbide, C23H60Si20, heated, 1.5 ps at each temperature

| temperature (K) | bonds left from before heating | pieces | outcome |
| --- | --- | --- | --- |
| 300 | 100% | 1 | holds its shape |
| 700 | 100% | 1 | holds its shape |
| 1100 | 100% | 1 | holds its shape |
| 1600 | 100% | 1 | holds its shape |
| 2200 | 100% | 1 | holds its shape |

---

# Giraffe cut from gallium nitride, Ga17N17, heated, 1.5 ps at each temperature

temperature (K)  bonds left from before heating  pieces  outcome
300              100%                            1       bends but holds
700              98%                             1       bends but holds
1100             80%                             2       loses a piece
1600             76%                             2       loses a piece
2200             76%                             2       loses a piece

Pieces at the end of 1100 K: Ga17N15 and N2 (nitrogen)

---

# Stool cut from silver, Ag38

Root-mean-square spreads of the atoms along three axes (Å): as cut 3.8 × 3.7 × 3.0, relaxed 2.6 × 2.5 × 1.9

Energy released: 27.8 eV, error not measured

---

# Wagon cut from lithium fluoride, Li29F29, heated, 1.5 ps at each temperature

| temperature (K) | bonds left from before heating | pieces | outcome |
| --- | --- | --- | --- |
| 300 | 98% | 1 | bends but holds |
| 700 | 82% | 1 | rearranges |
| 1100 | 71% | 1 | rearranges |
| 1600 | 36% | 1 | loses its order |
| 2200 | 26% | 1 | loses its order |